## Computed bond dissociation enthalpies (isolated molecules, 298.15 K, from a machine-learned potential, ±0.5 kcal/mol)

### CC(=O)CCCCF

| bond | radicals formed | bond dissociation enthalpy (kcal/mol) |
| --- | --- | --- |
| C-F | [CH2]CCCC(C)=O + [F] | 113.4 |
| C-H | CC(=O)C[CH]CCF + [H] | 99.8 |
| C-H | CC(=O)CC[CH]CF + [H] | 99.5 |
| C-H | CC(=O)CCC[CH]F + [H] | 99.4 |
| C-H | [CH2]C(=O)CCCCF + [H] | 96.4 |
| C-C | [CH2]CCC(C)=O + [CH2]F | 92.4 |
| C-H | CC(=O)[CH]CCCF + [H] | 92.1 |
| C-C | [CH2]CC(C)=O + [CH2]CF | 90.6 |
| C-C | [CH3] + O=[C]CCCCF | 84.7 |
| C-C | [CH2]C(C)=O + [CH2]CCF | 84.5 |
| C-C | C[C]=O + [CH2]CCCF | 84.1 |

### NCc1cc(N)ncn1

| bond | radicals formed | bond dissociation enthalpy (kcal/mol) |
| --- | --- | --- |
| C-H | NCc1[c]c(N)ncn1 + [H] | 113.7 |
| C-H | NCc1cc(N)n[c]n1 + [H] | 108.0 |
| C-N | NCc1c[c]ncn1 + [NH2] | 107.5 |
| N-H | [NH]c1cc(CN)ncn1 + [H] | 100.7 |
| N-H | [NH]Cc1cc(N)ncn1 + [H] | 99.5 |
| C-C | [CH2]N + Nc1c[c]ncn1 | 93.2 |
| C-H | N[CH]c1cc(N)ncn1 + [H] | 76.9 |
| C-N | [NH2] + [CH2]c1cc(N)ncn1 | 76.6 |

### SC1CCC2CCCC12

| bond | radicals formed | bond dissociation enthalpy (kcal/mol) |
| --- | --- | --- |
| C-H | SC1CCC2C[CH]CC12 + [H] | 99.9 |
| C-H | SC1[CH]CC2CCCC12 + [H] | 99.1 |
| C-H | SC1CCC2CC[CH]C12 + [H] | 98.7 |
| C-H | SC1CCC2[CH]CCC12 + [H] | 98.5 |
| C-H | SC1C[CH]C2CCCC12 + [H] | 98.1 |
| C-H | SC1CC[C]2CCCC21 + [H] | 97.6 |
| C-H | SC1CCC2CCC[C]12 + [H] | 97.0 |
| C-H | S[C]1CCC2CCCC12 + [H] | 92.5 |
| S-H | [S]C1CCC2CCCC12 + [H] | 87.2 |
| C-S | [SH] + [CH]1CCC2CCCC12 | 74.1 |